Calculated proton affinities (isolated molecules, 298.15 K, machine-learned potential, ±2 kJ/mol):

CS(=O)CC(=O)C=C(O)CC(=O)O

| ion formed | atom | proton affinity (kJ/mol) |
| --- | --- | --- |
| CS(=O)CC(=[OH+])C=C(O)CC(=O)O | O | 921.1 |
| CS(=[OH+])CC(=O)C=C(O)CC(=O)O | O | 917.1 |

COC(=O)C1CC(SC)OC1=O

| ion formed | atom | proton affinity (kJ/mol) |
| --- | --- | --- |
| COC(=O)C1CC(SC)OC1=[OH+] | O | 870.2 |
| COC(=[OH+])C1CC(SC)OC1=O | O | 862.9 |
| COC(=O)C1CC([SH+]C)OC1=O | S | 848.4 |
| COC(=O)C1CC(SC)[OH+]C1=O | O | 765.6 |

CCCC(N)C[N+](=O)[O-]

| ion formed | atom | proton affinity (kJ/mol) |
| --- | --- | --- |
| CCCC([NH3+])C[N+](=O)[O-] | N | 907.6 |

C=CCOC(=O)C(O)[N+](=O)[O-]

| ion formed | atom | proton affinity (kJ/mol) |
| --- | --- | --- |
| C=CCOC(=[OH+])C(O)[N+](=O)[O-] | O | 795.6 |
| C=CC[OH+]C(=O)C(O)[N+](=O)[O-] | O | 715.9 |

C=CCC#CNC(C)=O

| ion formed | atom | proton affinity (kJ/mol) |
| --- | --- | --- |
| C=CCC#CNC(C)=[OH+] | O | 873.8 |

O=CC=CC(=O)O

| ion formed | atom | proton affinity (kJ/mol) |
| --- | --- | --- |
| O=CC=CC(O)=[OH+] | O | 832.7 |

COC1(Cl)CC1Nc1cccc(NC(c2nnns2)[N+](=O)[O-])c1

| ion formed | atom | proton affinity (kJ/mol) |
| --- | --- | --- |
| COC1(Cl)CC1[NH2+]c1cccc(NC(c2nnns2)[N+](=O)[O-])c1 | N | 898.4 |
| COC1(Cl)CC1Nc1cccc(NC(c2n[nH+]ns2)[N+](=O)[O-])c1 | N | 878.6 |
| COC1(Cl)CC1Nc1cccc([NH2+]C(c2nnns2)[N+](=O)[O-])c1 | N | 872.4 |
| COC1(Cl)CC1Nc1cccc(NC(c2[nH+]nns2)[N+](=O)[O-])c1 | N | 869.7 |
| COC1(Cl)CC1Nc1cccc(NC(c2nn[nH+]s2)[N+](=O)[O-])c1 | N | 862.2 |

CC(=O)OCNc1ccccc1

| ion formed | atom | proton affinity (kJ/mol) |
| --- | --- | --- |
| CC(=O)OC[NH2+]c1ccccc1 | N | 904.9 |
| CC(=[OH+])OCNc1ccccc1 | O | 858.1 |